# Enthalpies of isomers, computed (isolated molecules, 298.15 K, from a machine-learned potential, ±0.4 kcal/mol)

## C17H14F3N3O

isomer	enthalpy above the lowest of these (kcal/mol)
C[C@H](c1ccccc1)n1cc2nccc(/C(=N\O)C(F)(F)F)c2c1	0.0
C[C@H](c1ccccc1)n1cc2nccc(/C(=N/O)C(F)(F)F)c2c1	2.2

## C3H7N3O5S

isomer	enthalpy above the lowest of these (kcal/mol)
NC(=O)CS(=O)(=O)NC[N+](=O)[O-]	0.0
NC(=O)CNS(=O)(=O)C[N+](=O)[O-]	4.7